## Calculated electron affinities of radicals (isolated molecules, 298.15 K, ±0.02 eV)

| radical | anion | electron affinity (eV) |
| --- | --- | --- |
| [CH2]C(=O)CCC(N)CN | [CH2-]C(=O)CCC(N)CN | 2.187 |
| CC(=O)[CH]CC(N)CN | CC(=O)[CH-]CC(N)CN | 2.046 |
| CC(=O)CCC([NH])CN | CC(=O)CCC([NH-])CN | 1.296 |
| CC(=O)CCC(N)C[NH] | CC(=O)CCC(N)C[NH-] | 1.218 |
| CC(CC[NH])CCC#N | CC(CC[NH-])CCC#N | 1.296 |
| CC(C[CH]C#N)CCN | CC(C[CH-]C#N)CCN | 1.504 |
| CC(CCN)CCC[O] | CC(CCN)CCC[O-] | 2.319 |
| CCC(CN)CC[O] | CCC(CN)CC[O-] | 2.186 |
| CCC([O])CCF | CCC([O-])CCF | 2.261 |
| CCCC([NH])CCSC | CCCC([NH-])CCSC | 1.146 |
| CCCC([S])CN(C)C | CCCC([S-])CN(C)C | 2.190 |
| COC(C[NH])CCF | COC(C[NH-])CCF | 1.078 |